**Electron affinities of radicals (computed, isolated molecules, 298.15 K, from a machine-learned potential, ±2 kJ/mol)**

{"radical": "[NH]CC=CCC1CC1", "anion": "[NH-]CC=CCC1CC1", "electron_affinity_kj_per_mol": 83}
{"radical": "CP(C)OB([O])C1CN1", "anion": "CP(C)OB([O-])C1CN1", "electron_affinity_kj_per_mol": 364}